Computed effects of one substituent (gas phase, 298.15 K, from a machine-learned potential, ±0.6 kcal/mol):

Bond dissociation enthalpy:

substituent	molecule	product	bond dissociation enthalpy (kcal/mol)
isopropenyl	C=C(C)COC(=O)OCS(C)(=O)=O	C=C(C)[CH]OC(=O)OCS(C)(=O)=O + [H]	86.3
cyclobutyl	CS(=O)(=O)COC(=O)OCC1CCC1	CS(=O)(=O)COC(=O)O[CH]C1CCC1 + [H]	98.2
amino	CS(=O)(=O)COC(=O)OCN	CS(=O)(=O)COC(=O)O[CH]N + [H]	98.4
methyl	CCOC(=O)OCS(C)(=O)=O	C[CH]OC(=O)OCS(C)(=O)=O + [H]	99.1
tert-butyl	CC(C)(C)COC(=O)OCS(C)(=O)=O	CC(C)(C)[CH]OC(=O)OCS(C)(=O)=O + [H]	100.1
H	COC(=O)OCS(C)(=O)=O	[CH2]OC(=O)OCS(C)(=O)=O + [H]	100.6
hydroxymethyl	CS(=O)(=O)COC(=O)OCCO	CS(=O)(=O)COC(=O)O[CH]CO + [H]	101.5
cyanomethyl	CS(=O)(=O)COC(=O)OCCC#N	CS(=O)(=O)COC(=O)O[CH]CC#N + [H]	101.8

substituent	molecule	product	bond dissociation enthalpy (kcal/mol)
cyclopropyl	O=S(=O)(CC1CC1)NCC(F)(F)F	O=S(=O)(CC1CC1)N[CH]C(F)(F)F + [H]	95.2
benzyl	O=S(=O)(CCc1ccccc1)NCC(F)(F)F	O=S(=O)(CCc1ccccc1)N[CH]C(F)(F)F + [H]	95.4
dimethylamino	CN(C)CS(=O)(=O)NCC(F)(F)F	CN(C)CS(=O)(=O)N[CH]C(F)(F)F + [H]	96.5
bromo	O=S(=O)(CBr)NCC(F)(F)F	O=S(=O)(CBr)N[CH]C(F)(F)F + [H]	97.0
chloro	O=S(=O)(CCl)NCC(F)(F)F	O=S(=O)(CCl)N[CH]C(F)(F)F + [H]	97.1
nitro	O=[N+]([O-])CS(=O)(=O)NCC(F)(F)F	O=[N+]([O-])CS(=O)(=O)N[CH]C(F)(F)F + [H]	97.6
acetamido	CC(=O)NCS(=O)(=O)NCC(F)(F)F	CC(=O)NCS(=O)(=O)N[CH]C(F)(F)F + [H]	97.7
methoxycarbonyl	COC(=O)CS(=O)(=O)NCC(F)(F)F	COC(=O)CS(=O)(=O)N[CH]C(F)(F)F + [H]	99.1

Proton affinity:

substituent	molecule	product	proton affinity (kcal/mol)
nitro	O=C(O)c1cnccc1[N+](=O)[O-]	O=C(O)c1c[nH+]ccc1[N+](=O)[O-]	206.9
cyano	N#Cc1ccncc1C(=O)O	N#Cc1cc[nH+]cc1C(=O)O	208.0
carbamoyl	NC(=O)c1ccncc1C(=O)O	NC(=O)c1cc[nH+]cc1C(=O)O	216.1
acetoxy	CC(=O)Oc1ccncc1C(=O)O	CC(=O)Oc1cc[nH+]cc1C(=O)O	220.9
vinyl	C=Cc1ccncc1C(=O)O	C=Cc1cc[nH+]cc1C(=O)O	222.1
aminomethyl	NCc1ccncc1C(=O)O	NCc1cc[nH+]cc1C(=O)O	224.0
acetamido	CC(=O)Nc1ccncc1C(=O)O	CC(=O)Nc1cc[nH+]cc1C(=O)O	226.8
amino	Nc1ccncc1C(=O)O	Nc1cc[nH+]cc1C(=O)O	231.0